**Conformers of C[C@@H]1CC[C@@H]2CCN[C@H]2[C@@H]1C(=O)O (computed, gas phase, atoms numbered as in the SMILES, hydrogens last, ±0.004 eV)**

conformer,shape,relative energy (eV)
1,C9-C10-C11-O12 -6°; C10-C11-O13-H30 -180°; C1 on C2 axial; C6 on C5 equatorial; N8 on C9 equatorial; C11 on C10 equatorial,0.000
2,C9-C10-C11-O12 -159°; C10-C11-O13-H30 1°; C1 on C2 axial; C6 on C5 equatorial; N8 on C9 equatorial; C11 on C10 equatorial; hydrogen bond O13-H···N8 1.81 Å,0.003
3,C9-C10-C11-O12 172°; C10-C11-O13-H30 -179°; C1 on C2 axial; C6 on C5 equatorial; N8 on C9 equatorial; C11 on C10 equatorial,0.061
4,C9-C10-C11-O12 -40°; C10-C11-O13-H30 178°; C1 on C2 axial; C6 on C5 equatorial; N8 on C9 equatorial; C11 on C10 equatorial,0.142
5,C9-C10-C11-O12 -9°; C10-C11-O13-H30 -1°; C1 on C2 axial; C6 on C5 equatorial; N8 on C9 equatorial; C11 on C10 equatorial,0.196